Conformers (calculated, gas phase, atoms numbered as in the SMILES, hydrogens last, from a machine-learned potential, ±0.4 kJ/mol)

CSCN(C)/C=C/c1ccc(N)cc1:

| conformer | shape | relative energy (kJ/mol) |
| --- | --- | --- |
| 1 | C1-S2-C3-N4 -72°; S2-C3-N4-C5 -63°; C3-N4-C6-C7 -150°; C6-C7-C8-C9 -157°; C10-C11-N12-H27 155° | 0.0 |
| 2 | C1-S2-C3-N4 73°; S2-C3-N4-C5 64°; C3-N4-C6-C7 151°; C6-C7-C8-C9 -166°; C10-C11-N12-H27 -155° | 1.1 |
| 3 | C1-S2-C3-N4 61°; S2-C3-N4-C5 -156°; C3-N4-C6-C7 149°; C6-C7-C8-C9 -5°; C10-C11-N12-H27 -155° | 8.7 |
| 4 | C1-S2-C3-N4 177°; S2-C3-N4-C5 -69°; C3-N4-C6-C7 -151°; C6-C7-C8-C9 23°; C10-C11-N12-H27 -157° | 10.0 |
| 5 | C1-S2-C3-N4 -64°; S2-C3-N4-C5 -60°; C3-N4-C6-C7 4°; C6-C7-C8-C9 159°; C10-C11-N12-H27 -28° | 10.8 |

CSCN(C)/C=C\c1ccc(N)cc1:

| conformer | shape | relative energy (kJ/mol) |
| --- | --- | --- |
| 1 | C1-S2-C3-N4 74°; S2-C3-N4-C5 73°; C3-N4-C6-C7 144°; C6-C7-C8-C9 140°; C10-C11-N12-H27 -27° | 0.0 |
| 2 | C1-S2-C3-N4 -86°; S2-C3-N4-C5 -64°; C3-N4-C6-C7 54°; C6-C7-C8-C9 -154°; C10-C11-N12-H27 -156° | 0.7 |
| 3 | C1-S2-C3-N4 80°; S2-C3-N4-C5 60°; C3-N4-C6-C7 -56°; C6-C7-C8-C9 157°; C10-C11-N12-H27 156° | 1.0 |
| 4 | C1-S2-C3-N4 -78°; S2-C3-N4-C5 -59°; C3-N4-C6-C7 56°; C6-C7-C8-C9 27°; C10-C11-N12-H27 -157° | 1.3 |
| 5 | C1-S2-C3-N4 -63°; S2-C3-N4-C5 -59°; C3-N4-C6-C7 -61°; C6-C7-C8-C9 157°; C10-C11-N12-H27 -27° | 4.8 |

Cc1ccc(/C=C\N(C)C)cc1:

| conformer | shape | relative energy (kJ/mol) |
| --- | --- | --- |
| 1 | C4-C5-C6-C7 163°; C6-C7-N8-C9 -59° | 0.0 |
| 2 | C4-C5-C6-C7 -24°; C6-C7-N8-C9 -57° | 0.0 |
| 3 | C4-C5-C6-C7 -52°; C6-C7-N8-C9 149° | 4.0 |

Cc1ccc(/C=C/N(C)CCC(=O)O)cc1:

| conformer | shape | relative energy (kJ/mol) |
| --- | --- | --- |
| 1 | C4-C5-C6-C7 -13°; C6-C7-N8-C9 5°; C7-N8-C10-C11 -76°; N8-C10-C11-C12 71°; C10-C11-C12-O13 47° | 0.0 |
| 2 | C4-C5-C6-C7 160°; C6-C7-N8-C9 5°; C7-N8-C10-C11 -73°; N8-C10-C11-C12 -80°; C10-C11-C12-O13 -29° | 1.1 |
| 3 | C4-C5-C6-C7 -17°; C6-C7-N8-C9 6°; C7-N8-C10-C11 -72°; N8-C10-C11-C12 -80°; C10-C11-C12-O13 -27° | 1.1 |
| 4 | C4-C5-C6-C7 160°; C6-C7-N8-C9 5°; C7-N8-C10-C11 -74°; N8-C10-C11-C12 179°; C10-C11-C12-O13 2° | 1.5 |

Cc1ccc(/C=C/N(C)CCCO)cc1:

| conformer | shape | relative energy (kJ/mol) |
| --- | --- | --- |
| 1 | C4-C5-C6-C7 -178°; C6-C7-N8-C9 7°; C7-N8-C10-C11 -86°; N8-C10-C11-C12 58°; C10-C11-C12-O13 59° | 0.0 |
| 2 | C4-C5-C6-C7 -21°; C6-C7-N8-C9 140°; C7-N8-C10-C11 -165°; N8-C10-C11-C12 63°; C10-C11-C12-O13 -68° | 2.0 |
| 3 | C4-C5-C6-C7 163°; C6-C7-N8-C9 8°; C7-N8-C10-C11 66°; N8-C10-C11-C12 60°; C10-C11-C12-O13 -71° | 2.0 |
| 4 | C4-C5-C6-C7 -164°; C6-C7-N8-C9 -2°; C7-N8-C10-C11 66°; N8-C10-C11-C12 57°; C10-C11-C12-O13 58° | 5.0 |
| 5 | C4-C5-C6-C7 160°; C6-C7-N8-C9 4°; C7-N8-C10-C11 -87°; N8-C10-C11-C12 60°; C10-C11-C12-O13 176° | 5.9 |

Cc1ccc(/C=C\N(C)CCCO)cc1:

| conformer | shape | relative energy (kJ/mol) |
| --- | --- | --- |
| 1 | C4-C5-C6-C7 29°; C6-C7-N8-C9 -173°; C7-N8-C10-C11 84°; N8-C10-C11-C12 -59°; C10-C11-C12-O13 -58° | 0.0 |
| 2 | C4-C5-C6-C7 155°; C6-C7-N8-C9 -55°; C7-N8-C10-C11 -161°; N8-C10-C11-C12 62°; C10-C11-C12-O13 -67° | 0.2 |
| 3 | C4-C5-C6-C7 47°; C6-C7-N8-C9 -179°; C7-N8-C10-C11 -138°; N8-C10-C11-C12 171°; C10-C11-C12-O13 -57° | 3.4 |
| 4 | C4-C5-C6-C7 -59°; C6-C7-N8-C9 -162°; C7-N8-C10-C11 -61°; N8-C10-C11-C12 163°; C10-C11-C12-O13 -177° | 8.1 |
| 5 | C4-C5-C6-C7 138°; C6-C7-N8-C9 -13°; C7-N8-C10-C11 -84°; N8-C10-C11-C12 -179°; C10-C11-C12-O13 63° | 9.8 |